Enthalpies of isomers, computed (gas phase, 298.15 K):

C12H13Cl (±2 kJ/mol):

isomer: enthalpy above the lowest of these (kJ/mol)
C=CCc1cccc(/C=C/CCl)c1: 0.0
C=CC/C=C/c1cccc(CCl)c1: 2.8
Clc1cccc(/C=C/C2CCC2)c1: 16.5
ClCc1cccc(/C=C/C2CC2)c1: 21.6
Clc1cccc(/C=C/CC2CC2)c1: 27.5
C#CC[C@H](Cl)Cc1ccc(C)cc1: 42.2
CC#C[C@H](Cl)CCc1ccccc1: 46.1
C#CC[C@H](Cl)CCc1ccccc1: 48.7

C8H8O3S2 (±2 kJ/mol):

O=C(O)CC(=S)OCc1cccs1: 0.0
C[S@](=O)C(=O)CC(=O)c1cccs1: 94.1
CS(=O)(=O)C(=C=O)Cc1cccs1: 112.7
CS(=O)(=O)CC(=C=O)c1cccs1: 115.0

C9H10O2S (±2 kJ/mol):

C=C[C@H](O)O/C=C\c1cccs1: 0.0
C=C[C@H](O/C=C\O)c1cccs1: 40.4
C=C[C@H](S)O/C=C\c1ccco1: 61.9

C12H18N2 (±1 kJ/mol):

c1cc2c([nH]1)C[C@H]1CCCCN[C@@H]1C2: 0.0
c1cc2c([nH]1)C[C@H]1CCCCN[C@H]1C2: 12.6

C12H14O2 (±3 kJ/mol):

CCC(=O)CCC(=O)c1ccccc1: 0.0
Cc1ccc(C(=O)C(=O)C(C)C)cc1: 18.1
CC(C)C(=O)C(=O)Cc1ccccc1: 25.7
CC(C)(C)C(=O)C(=O)c1ccccc1: 26.8

C8H7BN2O4 (±3 kJ/mol):

O=C(O)OB(O)n1cnc2ccccc21: 0.0
N#Cc1ccc(N(B(O)O)C(=O)O)cc1: 13.4